Calculated enthalpies of isomers (isolated molecules, 298.15 K)

C7H13N3O4 (±1 kJ/mol):

isomer	enthalpy above the lowest of these (kJ/mol)
C[C@H]1C[C@](C)([N+](=O)[O-])O[C@@H](C(N)=O)N1	0
C[C@H]1C[C@@](C)([N+](=O)[O-])O[C@H](C(N)=O)N1	12
C[C@H]1C[C@@](C)([N+](=O)[O-])O[C@@H](C(N)=O)N1	11

C7H9NOS (±1.9 kJ/mol):

isomer	enthalpy above the lowest of these (kJ/mol)
C[S@](=O)c1ccc(N)cc1	1
NCc1ccc([C@H]2CO2)s1	95
C[S@](=O)c1cccc(N)c1	0

C4H3F3O5 (±2 kJ/mol):

isomer	enthalpy above the lowest of these (kJ/mol)
O=C(O)CC(=O)OOC(F)(F)F	242
O=C(O)C(OC(F)(F)F)C(=O)O	0

C10H15FO2 (±1 kJ/mol):

isomer	enthalpy above the lowest of these (kJ/mol)
C=C[C@H](CF)OC/C=C/CC(C)=O	3
C=C[C@H](CF)OC/C=C\CC(C)=O	0

C7H15N3 (±1.9 kJ/mol):

isomer	enthalpy above the lowest of these (kJ/mol)
CCC[C@](N)(C#N)N(C)C	0
C=C[C@H](N)N/C=C\N(C)C	109
NC[C@H]1NCN[C@H]2CC[C@@H]12	43

C13H16OS (±3 kJ/mol):

isomer	enthalpy above the lowest of these (kJ/mol)
O=C[C@H]1CCC[C@H](Sc2ccccc2)C1	28
Cc1ccc(OC(C)(C)C)c2ccsc12	0
CSc1ccc2cc(C(C)(C)C)oc2c1	19
C[C@H](c1ccccc1)[C@]12CCOC[C@H]1S2	96
CSc1cc2ccc(C(C)(C)C)cc2o1	38

C9H12F2N2S (±3 kJ/mol):

isomer	enthalpy above the lowest of these (kJ/mol)
FC(F)[C@H]1CNC[C@@H]1Cc1ccsn1	9
N#C[C@H]1[C@@H]2[C@H](CN[C@@H]1F)CSC[C@H]2F	0

C6H12OS2 (±1.7 kJ/mol):

isomer	enthalpy above the lowest of these (kJ/mol)
CC(C)CSSCC=O	0
CS[C@H]1CCC[C@@H](S)O1	16
C=CCCSSCCO	59